## Hydrolysis of the C(=O)-N bond with O by substituent, calculated (isolated molecules, 298.15 K, from a machine-learned potential, ±3 kJ/mol)

substituent: molecule, product, reaction enthalpy (kJ/mol)
chloro: O=C(NC(Cl)C(=O)O)c1ccccc1, NC(Cl)C(=O)O + O=C(O)c1ccccc1, 4
nitro: O=C(NC(C(=O)O)[N+](=O)[O-])c1ccccc1, NC(C(=O)O)[N+](=O)[O-] + O=C(O)c1ccccc1, 7
carboxy: O=C(NC(C(=O)O)C(=O)O)c1ccccc1, NC(C(=O)O)C(=O)O + O=C(O)c1ccccc1, 9
methylthio: CSC(NC(=O)c1ccccc1)C(=O)O, CSC(N)C(=O)O + O=C(O)c1ccccc1, 12
trifluoromethyl: O=C(NC(C(=O)O)C(F)(F)F)c1ccccc1, NC(C(=O)O)C(F)(F)F + O=C(O)c1ccccc1, 14
acetoxy: CC(=O)OC(NC(=O)c1ccccc1)C(=O)O, CC(=O)OC(N)C(=O)O + O=C(O)c1ccccc1, 16
ethynyl: C#CC(NC(=O)c1ccccc1)C(=O)O, C#CC(N)C(=O)O + O=C(O)c1ccccc1, 17
formyl: O=CC(NC(=O)c1ccccc1)C(=O)O, NC(C=O)C(=O)O + O=C(O)c1ccccc1, 18
methylsulfonyl: CS(=O)(=O)C(NC(=O)c1ccccc1)C(=O)O, CS(=O)(=O)C(N)C(=O)O + O=C(O)c1ccccc1, 19
vinyl: C=CC(NC(=O)c1ccccc1)C(=O)O, C=CC(N)C(=O)O + O=C(O)c1ccccc1, 20
acetyl: CC(=O)C(NC(=O)c1ccccc1)C(=O)O, CC(=O)C(N)C(=O)O + O=C(O)c1ccccc1, 20
H: O=C(O)CNC(=O)c1ccccc1, NCC(=O)O + O=C(O)c1ccccc1, 21
cyclopropyl: O=C(NC(C(=O)O)C1CC1)c1ccccc1, NC(C(=O)O)C1CC1 + O=C(O)c1ccccc1, 23
hydroxy: O=C(NC(O)C(=O)O)c1ccccc1, NC(O)C(=O)O + O=C(O)c1ccccc1, 23
tert-butyl: CC(C)(C)C(NC(=O)c1ccccc1)C(=O)O, CC(C)(C)C(N)C(=O)O + O=C(O)c1ccccc1, 23
methoxycarbonyl: COC(=O)C(NC(=O)c1ccccc1)C(=O)O, COC(=O)C(N)C(=O)O + O=C(O)c1ccccc1, 25
ethyl: CCC(NC(=O)c1ccccc1)C(=O)O, CCC(N)C(=O)O + O=C(O)c1ccccc1, 25
amino: NC(NC(=O)c1ccccc1)C(=O)O, NC(N)C(=O)O + O=C(O)c1ccccc1, 26
aminomethyl: NCC(NC(=O)c1ccccc1)C(=O)O, NCC(N)C(=O)O + O=C(O)c1ccccc1, 30
hydroxymethyl: O=C(NC(CO)C(=O)O)c1ccccc1, NC(CO)C(=O)O + O=C(O)c1ccccc1, 31